## Electron affinities of radicals (computed, isolated molecules, 298.15 K, from a machine-learned potential, ±2 kJ/mol)

radical,anion,electron affinity (kJ/mol)
OCCC1CC[N]N1,OCCC1CC[N-]N1,55.8
OCCC1CCN[N]1,OCCC1CCN[N-]1,67.0
OCCC1CCC[N]C1,OCCC1CCC[N-]C1,93.2
OCCC1CC[N]CC1,OCCC1CC[N-]CC1,93.5
OCCC1CCS[N]1,OCCC1CCS[N-]1,118.7
OCCC1CCCC[N]1,OCCC1CCCC[N-]1,143.7
[O]CCC1CCCCO1,[O-]CCC1CCCCO1,187.5
[O]CCC1CCNCC1,[O-]CCC1CCNCC1,188.4
[O]CCC1CCCNC1,[O-]CCC1CCCNC1,188.7
[O]CCC1CCNC1,[O-]CCC1CCNC1,190.3
[O]CCC1CCOCC1,[O-]CCC1CCOCC1,194.3
[O]CCC1CCNN1,[O-]CCC1CCNN1,199.1
[O]CCC1CCSCC1,[O-]CCC1CCSCC1,200.2
[O]CCC1CCS1,[O-]CCC1CCS1,200.9
[O]CCC1CCCSC1,[O-]CCC1CCCSC1,204.0
[O]CCC1CCSC1,[O-]CCC1CCSC1,205.3
[O]CCC1CCCCN1,[O-]CCC1CCCCN1,214.0
[O]CCC1CCSN1,[O-]CCC1CCSN1,214.8